Bond strengths, calculated (gas phase, 298.15 K, machine-learned potential, ±0.5 kcal/mol)

C#CCC(C=O)CCOC

bond	radicals formed	bond dissociation enthalpy (kcal/mol)
C-H	[C]#CCC(C=O)CCOC + [H]	132.9
C-C	[C]#C + [CH2]C(C=O)CCOC	124.8
C-H	C#CCC([CH]COC)C=O + [H]	99.3
C-H	C#CCC(C=O)CCO[CH2] + [H]	96.3
C-H	C#CCC(C=O)C[CH]OC + [H]	95.2
C-H	C#C[CH]C(C=O)CCOC + [H]	90.6
C-H	C#CCC([C]=O)CCOC + [H]	89.3
C-H	C#CC[C](C=O)CCOC + [H]	87.6
C-C	C#CCC([CH2])C=O + [CH2]OC	87.1
C-O	C#CCC(C=O)C[CH2] + C[O]	86.1
C-O	C#CCC(C=O)CC[O] + [CH3]	84.1
C-C	C#CC[CH]CCOC + [CH]=O	83.3
C-C	C#CC[CH]C=O + [CH2]COC	81.7
C-C	C#C[CH2] + COCC[CH]C=O	68.4

Cc1ccc(C2COC(=O)C2)cc1

bond	radicals formed	bond dissociation enthalpy (kcal/mol)
C-H	Cc1c[c]c(C2COC(=O)C2)cc1 + [H]	112.7
C-H	Cc1[c]cc(C2COC(=O)C2)cc1 + [H]	112.6
C-C	[CH3] + O=C1CC(c2cc[c]cc2)CO1	103.8
C-C	Cc1cc[c]cc1 + O=C1C[CH]CO1	101.5
C-H	Cc1ccc(C2[CH]OC(=O)C2)cc1 + [H]	97.0
C-H	Cc1ccc(C2[CH]C(=O)OC2)cc1 + [H]	95.7
C-H	[CH2]c1ccc(C2COC(=O)C2)cc1 + [H]	89.6
C-H	Cc1ccc([C]2COC(=O)C2)cc1 + [H]	85.5

O=C(S)CC(=O)CCl

bond	radicals formed	bond dissociation enthalpy (kcal/mol)
C-H	O=C(S)[CH]C(=O)CCl + [H]	93.2
C-H	O=C(S)CC(=O)[CH]Cl + [H]	90.2
S-H	O=C([S])CC(=O)CCl + [H]	89.0
C-C	O=[C]CC(=O)S + [CH2]Cl	81.5
C-C	[CH2]C(=O)S + O=[C]CCl	77.7
C-Cl	[CH2]C(=O)CC(=O)S + [Cl]	76.2
C-S	O=[C]CC(=O)CCl + [SH]	74.4
C-C	O=[C]S + [CH2]C(=O)CCl	73.5

CC(C)CSCC(C)C

bond	radicals formed	bond dissociation enthalpy (kcal/mol)
C-H	[CH2]C(C)CSCC(C)C + [H]	101.7
C-H	C[C](C)CSCC(C)C + [H]	95.0
C-H	CC(C)[CH]SCC(C)C + [H]	92.8
C-C	[CH3] + C[CH]CSCC(C)C	87.0
C-C	C[CH]C + [CH2]SCC(C)C	80.2
C-S	[CH2]C(C)C + CC(C)C[S]	73.6

ONCc1ccccn1

bond	radicals formed	bond dissociation enthalpy (kcal/mol)
C-H	ONCc1cc[c]cn1 + [H]	113.6
C-H	ONCc1[c]cccn1 + [H]	113.1
C-H	ONCc1c[c]ccn1 + [H]	111.9
C-H	ONCc1ccc[c]n1 + [H]	107.4
C-C	[CH2]NO + [c]1ccccn1	95.2
N-H	O[N]Cc1ccccn1 + [H]	82.2
C-H	ON[CH]c1ccccn1 + [H]	81.5
O-H	[O]NCc1ccccn1 + [H]	75.9
N-O	[OH] + [NH]Cc1ccccn1	63.1
C-N	[NH]O + [CH2]c1ccccn1	59.7

CN(C)CC#CCN(C)C

bond	radicals formed	bond dissociation enthalpy (kcal/mol)
C-C	[CH2]N(C)C + [C]#CCN(C)C	115.3
C-H	[CH2]N(C)CC#CCN(C)C + [H]	93.4
C-H	CN(C)[CH]C#CCN(C)C + [H]	81.3
C-N	[CH3] + C[N]CC#CCN(C)C	80.6
C-N	C[N]C + [CH2]C#CCN(C)C	68.0

C#CCNc1cccc(CO)c1

bond	radicals formed	bond dissociation enthalpy (kcal/mol)
C-H	[C]#CCNc1cccc(CO)c1 + [H]	132.7
C-C	[C]#C + [CH2]Nc1cccc(CO)c1	114.1
C-H	C#CCNc1cc[c]c(CO)c1 + [H]	113.7
C-H	C#CCNc1[c]c(CO)ccc1 + [H]	113.3
C-H	C#CCNc1[c]ccc(CO)c1 + [H]	112.7
C-H	C#CCNc1c[c]cc(CO)c1 + [H]	112.4
O-H	C#CCNc1cccc(C[O])c1 + [H]	104.8
C-N	C#CC[NH] + OCc1c[c]ccc1	100.9
C-C	C#CCNc1c[c]ccc1 + [CH2]O	99.1
N-H	C#CC[N]c1cccc(CO)c1 + [H]	89.7
C-H	C#CCNc1cccc([CH]O)c1 + [H]	83.8
C-O	C#CCNc1cccc([CH2])c1 + [OH]	81.9
C-H	C#C[CH]Nc1cccc(CO)c1 + [H]	79.8
C-N	C#C[CH2] + [NH]c1cccc(CO)c1	60.1